Calculated bond dissociation enthalpy by substituent (gas phase, 298.15 K, from a machine-learned potential, ±0.6 kcal/mol):

substituent: molecule, product, bond dissociation enthalpy (kcal/mol)
- dimethylamino: CSc1ncc(N(C)C)cn1, CSc1n[c]c(N(C)C)cn1 + [H], 103.9
- carbamoyl: CSc1ncc(C(N)=O)cn1, CSc1n[c]c(C(N)=O)cn1 + [H], 103.9
- tert-butyl: CSc1ncc(C(C)(C)C)cn1, CSc1n[c]c(C(C)(C)C)cn1 + [H], 104.8
- acetamido: CSc1ncc(NC(C)=O)cn1, CSc1n[c]c(NC(C)=O)cn1 + [H], 105.0
- methoxy: COc1cnc(SC)nc1, COc1[c]nc(SC)nc1 + [H], 105.2
- isopropyl: CSc1ncc(C(C)C)cn1, CSc1n[c]c(C(C)C)cn1 + [H], 105.3
- hydroxy: CSc1ncc(O)cn1, CSc1n[c]c(O)cn1 + [H], 105.3
- vinyl: C=Cc1cnc(SC)nc1, C=Cc1[c]nc(SC)nc1 + [H], 105.4
- acetyl: CSc1ncc(C(C)=O)cn1, CSc1n[c]c(C(C)=O)cn1 + [H], 105.4
- methylthio: CSc1cnc(SC)nc1, CSc1[c]nc(SC)nc1 + [H], 105.5
- amino: CSc1ncc(N)cn1, CSc1n[c]c(N)cn1 + [H], 105.7
- methyl: CSc1ncc(C)cn1, CSc1n[c]c(C)cn1 + [H], 105.8
- ethyl: CCc1cnc(SC)nc1, CCc1[c]nc(SC)nc1 + [H], 105.9
- aminomethyl: CSc1ncc(CN)cn1, CSc1n[c]c(CN)cn1 + [H], 105.9
- benzyl: CSc1ncc(Cc2ccccc2)cn1, CSc1n[c]c(Cc2ccccc2)cn1 + [H], 106.0
- phenyl: CSc1ncc(-c2ccccc2)cn1, CSc1n[c]c(-c2ccccc2)cn1 + [H], 106.0
- hydroxymethyl: CSc1ncc(CO)cn1, CSc1n[c]c(CO)cn1 + [H], 106.1
- cyclopropyl: CSc1ncc(C2CC2)cn1, CSc1n[c]c(C2CC2)cn1 + [H], 106.4
- H: CSc1ncccn1, CSc1n[c]ccn1 + [H], 106.5
- formyl: CSc1ncc(C=O)cn1, CSc1n[c]c(C=O)cn1 + [H], 106.5
- mercapto: CSc1ncc(S)cn1, CSc1n[c]c(S)cn1 + [H], 106.6
- trifluoromethyl: CSc1ncc(C(F)(F)F)cn1, CSc1n[c]c(C(F)(F)F)cn1 + [H], 107.2
- acetoxy: CSc1ncc(OC(C)=O)cn1, CSc1n[c]c(OC(C)=O)cn1 + [H], 107.2
- fluoro: CSc1ncc(F)cn1, CSc1n[c]c(F)cn1 + [H], 107.4
- ethynyl: C#Cc1cnc(SC)nc1, C#Cc1[c]nc(SC)nc1 + [H], 107.5
- methoxycarbonyl: COC(=O)c1cnc(SC)nc1, COC(=O)c1[c]nc(SC)nc1 + [H], 107.5
- methylsulfonyl: CSc1ncc(S(C)(=O)=O)cn1, CSc1n[c]c(S(C)(=O)=O)cn1 + [H], 107.6
- carboxy: CSc1ncc(C(=O)O)cn1, CSc1n[c]c(C(=O)O)cn1 + [H], 107.7
- bromo: CSc1ncc(Br)cn1, CSc1n[c]c(Br)cn1 + [H], 107.7
- chloro: CSc1ncc(Cl)cn1, CSc1n[c]c(Cl)cn1 + [H], 107.7
- cyano: CSc1ncc(C#N)cn1, CSc1n[c]c(C#N)cn1 + [H], 107.8
- nitro: CSc1ncc([N+](=O)[O-])cn1, CSc1n[c]c([N+](=O)[O-])cn1 + [H], 108.8